**Enthalpies of homolysis (computed, isolated molecules, 298.15 K, machine-learned potential, ±2 kJ/mol)**

**CC(CC(F)(F)F)C(F)(F)F**

| bond | radicals formed | enthalpy of homolysis (kJ/mol) |
| --- | --- | --- |
| C-F | CC(CC(F)(F)F)[C](F)F + [F] | 534 |
| C-F | CC(C[C](F)F)C(F)(F)F + [F] | 529 |
| C-H | [CH2]C(CC(F)(F)F)C(F)(F)F + [H] | 431 |
| C-H | CC([CH]C(F)(F)F)C(F)(F)F + [H] | 429 |
| C-C | [CH2]C(C)C(F)(F)F + F[C](F)F | 419 |
| C-H | C[C](CC(F)(F)F)C(F)(F)F + [H] | 416 |
| C-C | C[CH]CC(F)(F)F + F[C](F)F | 411 |
| C-C | [CH3] + FC(F)(F)[CH]CC(F)(F)F | 384 |
| C-C | C[CH]C(F)(F)F + [CH2]C(F)(F)F | 383 |

**O=C(O)C1CC([N+](=O)[O-])CCC1=O**

| bond | radicals formed | enthalpy of homolysis (kJ/mol) |
| --- | --- | --- |
| O-H | [O]C(=O)C1CC([N+](=O)[O-])CCC1=O + [H] | 466 |
| C-O | O=[C]C1CC([N+](=O)[O-])CCC1=O + [OH] | 464 |
| C-H | O=C(O)C1CC([N+](=O)[O-])[CH]CC1=O + [H] | 419 |
| C-H | O=C(O)C1[CH]C([N+](=O)[O-])CCC1=O + [H] | 417 |
| C-H | O=C(O)C1C[C]([N+](=O)[O-])CCC1=O + [H] | 401 |
| C-H | O=C(O)C1CC([N+](=O)[O-])C[CH]C1=O + [H] | 385 |
| C-H | O=C(O)[C]1CC([N+](=O)[O-])CCC1=O + [H] | 366 |
| C-C | O=[C]O + O=C1[CH]CC([N+](=O)[O-])CC1 | 345 |
| C-N | O=C(O)C1C[CH]CCC1=O + O=[N+][O-] | 255 |